Isomers (calculated, isolated molecules, 298.15 K)

**C8H12O2S (±0.2 kcal/mol)**

isomer: enthalpy above the lowest of these (kcal/mol)
- C[S@](=O)/C=C/[C@@H](C=O)C1CC1: 0.0
- C[S@](=O)/C=C\[C@@H](C=O)C1CC1: 0.1
- C[S@](=O)/C=C/[C@H](C=O)C1CC1: 0.2
- C[S@](=O)/C=C\[C@H](C=O)C1CC1: 1.0

**C10H14Si (±0.5 kcal/mol)**

- C=CC[SiH2]c1ccc(C)cc1: 0.0
- Cc1ccc(/C=C/C[SiH3])cc1: 2.6
- C=C(C)Cc1cccc([SiH3])c1: 5.3
- C=C(C)[C@H]([SiH3])c1ccccc1: 6.3
- [SiH3]c1cccc(C2CCC2)c1: 13.0
- [SiH3][C@H]1C[C@@H]1Cc1ccccc1: 13.5

**C9H13Cl (±0.2 kcal/mol)**

- C=CC[C@H]1CCC=C[C@H]1Cl: 0.0
- C=CC[C@H]1CCC=C[C@@H]1Cl: 0.2